# Conformers (computed, isolated molecules, atoms numbered as in the SMILES, hydrogens last, ±0.004 eV)

## C[C@@H]1C[C@@H]1/C=C/F

{"conformer": "1", "shape": "C3-C4-C5-C6 28°", "relative_energy_ev": 0.000}
{"conformer": "2", "shape": "C3-C4-C5-C6 -123°", "relative_energy_ev": 0.057}

## C[C@@H]1C[C@H]1/C=C/F

{"conformer": "1", "shape": "C3-C4-C5-C6 -26°", "relative_energy_ev": 0.000}
{"conformer": "2", "shape": "C3-C4-C5-C6 98°", "relative_energy_ev": 0.010}

## O=C(N[C@@H]1CC[C@@H]2COc3n[nH]nc3S[C@H]2N1)[C@@H]1CCNCO1

{"conformer": "1", "shape": "O1-C2-N3-C4 6°; C2-N3-C4-C5 180°; O1-C2-C18-C19 -63°; hydrogen bond N17-H···O1 2.28 Å", "relative_energy_ev": 0.000}
{"conformer": "2", "shape": "O1-C2-N3-C4 2°; C2-N3-C4-C5 -175°; O1-C2-C18-C19 -57°", "relative_energy_ev": 0.016}
{"conformer": "3", "shape": "O1-C2-N3-C4 2°; C2-N3-C4-C5 -177°; O1-C2-C18-C19 -59°; hydrogen bond N17-H···O1 2.29 Å", "relative_energy_ev": 0.016}
{"conformer": "4", "shape": "O1-C2-N3-C4 -1°; C2-N3-C4-C5 -169°; O1-C2-C18-C19 -51°", "relative_energy_ev": 0.022}
{"conformer": "5", "shape": "O1-C2-N3-C4 17°; C2-N3-C4-C5 -154°; O1-C2-C18-C19 -22°; N3 on C4 axial; C8 on C7 equatorial; S15 on C16 equatorial; C2 on C18 axial", "relative_energy_ev": 0.045}

## O=C(N[C@@H]1CC[C@H]2COc3n[nH]nc3S[C@@H]2N1)[C@H]1CCNCO1

{"conformer": "1", "shape": "O1-C2-N3-C4 9°; C2-N3-C4-C5 -70°; O1-C2-C18-C19 62°; N3 on C4 equatorial; C8 on C7 equatorial; S15 on C16 equatorial; C2 on C18 equatorial", "relative_energy_ev": 0.000}
{"conformer": "2", "shape": "O1-C2-N3-C4 -2°; C2-N3-C4-C5 -90°; O1-C2-C18-C19 61°; N3 on C4 equatorial; C8 on C7 equatorial; S15 on C16 equatorial; C2 on C18 equatorial", "relative_energy_ev": 0.002}
{"conformer": "3", "shape": "O1-C2-N3-C4 3°; C2-N3-C4-C5 -132°; O1-C2-C18-C19 64°; N3 on C4 equatorial; C8 on C7 equatorial; S15 on C16 equatorial; C2 on C18 equatorial", "relative_energy_ev": 0.012}
{"conformer": "4", "shape": "O1-C2-N3-C4 -3°; C2-N3-C4-C5 -102°; O1-C2-C18-C19 59°; N3 on C4 equatorial; C8 on C7 equatorial; S15 on C16 equatorial; C2 on C18 equatorial", "relative_energy_ev": 0.017}
{"conformer": "5", "shape": "O1-C2-N3-C4 -8°; C2-N3-C4-C5 51°; O1-C2-C18-C19 61°; N3 on C4 equatorial; C8 on C7 equatorial; S15 on C16 equatorial; C2 on C18 equatorial; hydrogen bond N3-H···O23 2.03 Å", "relative_energy_ev": 0.194}